Isomers (computed, gas phase, 298.15 K)

**C12H15NO (±0.2 kcal/mol)**

isomer: enthalpy above the lowest of these (kcal/mol)
CC[C@@H](C=O)/C=C\c1ccc(N)cc1: 1.6
CC[C@@H](C=O)/C=C/c1ccc(N)cc1: 0.0

**C6H12BClO2 (±0.5 kcal/mol)**

OB(O)[C@@H]1CC[C@@H](CCl)C1: 0.0
OB(O)CC[C@@H](Cl)C1CC1: 17.6
C=CCCC[C@@H](Cl)B(O)O: 12.8

**C12H20O (±0.2 kcal/mol)**

C1CC[C@@H]2O[C@@H]3CCC[C@@H]3C[C@H]2C1: 0.0
C1CC[C@@H]2O[C@@H]3CCC[C@@H]3C[C@@H]2C1: 6.2
C1CC[C@@H]2O[C@@H]3CCC[C@H]3C[C@@H]2C1: 9.0
C1CC[C@@H]2O[C@@H]3CCC[C@H]3C[C@H]2C1: 1.6

**C10H7ClN2O (±0.6 kcal/mol)**

N#Cc1ccc(/C=N/C(=O)CCl)cc1: 1.1
N#CC(O)(C#N)Cc1ccc(Cl)cc1: 10.3
N#Cc1ccc(CC(=O)/N=C\Cl)cc1: 0.0

**C10H6F3NO (±0.2 kcal/mol)**

N#C[C@@H]1O[C@@H]1c1ccc(C(F)(F)F)cc1: 0.1
N#C[C@@H]1O[C@H]1c1ccc(C(F)(F)F)cc1: 0.0

**C12H20O2 (±0.2 kcal/mol)**

COC(=O)[C@@]12CCCCC[C@]1(C)CC2: 0.0
COC(=O)[C@@]12CCCCC[C@@]1(C)CC2: 6.8

**C13H12O (±0.2 kcal/mol)**

C(=C\c1ccccc1)/Cc1ccco1: 0.0
C(=C/c1ccccc1)/Cc1ccco1: 1.1

**C10H9NO3 (±0.2 kcal/mol)**

O=C1NC(=O)[C@@H](c2ccccc2)[C@@H]1O: 0.0
O=C1NC(=O)[C@@H](c2ccccc2)[C@H]1O: 1.9